# Conformers of N#CCCC(=O)C(=O)C[C@H]1CO1, computed (gas phase, atoms numbered as in the SMILES, hydrogens last, ±0.004 eV)

{"conformer": "1", "shape": "C2-C3-C4-C5 179°; C3-C4-C5-O6 2°; C4-C5-C7-O8 -24°; C5-C7-C9-C10 -81°; C7-C9-C10-C11 -46°", "delta_e_ev": 0.000}
{"conformer": "2", "shape": "C2-C3-C4-C5 -70°; C3-C4-C5-O6 -6°; C4-C5-C7-O8 -22°; C5-C7-C9-C10 -82°; C7-C9-C10-C11 -48°", "delta_e_ev": 0.021}
{"conformer": "3", "shape": "C2-C3-C4-C5 -179°; C3-C4-C5-O6 0°; C4-C5-C7-O8 4°; C5-C7-C9-C10 166°; C7-C9-C10-C11 -150°", "delta_e_ev": 0.054}
{"conformer": "4", "shape": "C2-C3-C4-C5 180°; C3-C4-C5-O6 -1°; C4-C5-C7-O8 -3°; C5-C7-C9-C10 179°; C7-C9-C10-C11 94°", "delta_e_ev": 0.059}
{"conformer": "5", "shape": "C2-C3-C4-C5 69°; C3-C4-C5-O6 11°; C4-C5-C7-O8 -2°; C5-C7-C9-C10 170°; C7-C9-C10-C11 -151°", "delta_e_ev": 0.061}